## Computed tautomers (isolated molecules, 298.15 K, ±1.5 kJ/mol)

tautomer A,tautomer B,ΔH (A to B) (kJ/mol),ΔG (A to B) (kJ/mol),B at equilibrium (%)
CCCC(O)=CC=O,CCCC(=O)CC=O,17,12,<1
CCCC(=O)C=CO,CCCC(=O)CC=O,19,13,<1
CCC=C(O)C=CO,CCCC(=O)CC=O,-49,-53,>99
CCC=C(O)CC=O,CCCC(=O)CC=O,-37,-40,>99
CCCC(O)=CCN,CCCC(=O)CCN,-32,-34,>99
CCC=C(O)CCN,CCCC(=O)CCN,-50,-48,>99
CCCC(O)=CN=[N+]=[N-],CCCC(=O)CN=[N+]=[N-],-21,-21,>99
CCC=C(O)CN=[N+]=[N-],CCCC(=O)CN=[N+]=[N-],-40,-39,>99